# Computed tautomeric equilibria (isolated molecules, 298.15 K, from a machine-learned potential, ±1.5 kJ/mol)

tautomer A	tautomer B	ΔH (A to B) (kJ/mol)	ΔG (A to B) (kJ/mol)	B at equilibrium (%)
NN=c1[nH][nH]nc1S	NNc1nn[nH]c1S	-50.2	-52.8	>99
N=NC1=C(S)NNN1	NNc1nn[nH]c1S	-160.0	-162.5	>99
NNc1n[nH]nc1S	NNc1nn[nH]c1S	16.5	16.8	<1
N=NC1NNN=C1S	NNc1nn[nH]c1S	-126.1	-128.1	>99
O=Cc1cc[nH]c(=S)c1	O=Cc1ccnc(S)c1	-3.1	-4.9	88
O=NC=C1NN=NN1	ON=Cc1nn[nH]n1	-81.7	-85.1	>99
ON=C=C1NN=NN1	ON=Cc1nn[nH]n1	-192.2	-188.9	>99
ON=Cc1nnn[nH]1	ON=Cc1nn[nH]n1	9.8	7.4	5
O=NCc1nnn[nH]1	ON=Cc1nn[nH]n1	-76.1	-73.5	>99
O=c1[nH]nco1	Oc1nnco1	57.2	58.0	<1